Reaction energies (computed, gas phase, 298.15 K, ±2 to 5 kJ/mol):

| reaction | type | ΔH (kJ/mol) |
| --- | --- | --- |
| ON=Cc1nocc1Cl + Cl ⇌ ON=Cc1ccon1 + ClCl | reverse of the chlorination of the aromatic ring | 93.5 |
| ON=Cc1cc(Cl)on1 + Cl ⇌ ON=Cc1ccon1 + ClCl | reverse of the chlorination of the aromatic ring | 107.7 |
| O=[N+]([O-])c1cc(C=NO)no1 + O ⇌ ON=Cc1ccon1 + O[N+](=O)[O-] | reverse of the nitration of the aromatic ring with nitric acid | 84.3 |
| ONCc1ccon1 ⇌ ON=Cc1ccon1 + [H][H] | reverse of the hydrogenation of the C=N bond | 53.4 |
| O=[N+]([O-])c1conc1C=NO + O ⇌ ON=Cc1ccon1 + O[N+](=O)[O-] | reverse of the nitration of the aromatic ring with nitric acid | 78.5 |
| COc1cc(O)cc(SCc2cc(F)cc([N+](=O)[O-])c2NO)c1 + O ⇌ COc1cc(O)cc(SCc2cc(F)ccc2NO)c1 + O[N+](=O)[O-] | reverse of the nitration of the aromatic ring with nitric acid | 107.9 |
| ONc1ccc(F)cc1CSc1cc(O)cc(OCCl)c1 + Cl ⇌ COc1cc(O)cc(SCc2cc(F)ccc2NO)c1 + ClCl | reverse of the chlorination of a saturated carbon | 119.8 |
| COc1cc(O)cc(SC(Cl)c2cc(F)ccc2NO)c1 + Cl ⇌ COc1cc(O)cc(SCc2cc(F)ccc2NO)c1 + ClCl | reverse of the chlorination of a saturated carbon | 109.7 |
| COc1cc(O)c([N+](=O)[O-])c(SCc2cc(F)ccc2NO)c1 + O ⇌ COc1cc(O)cc(SCc2cc(F)ccc2NO)c1 + O[N+](=O)[O-] | reverse of the nitration of the aromatic ring with nitric acid | 120.9 |
| COc1cc(O)cc(SCc2c(NO)ccc(F)c2Cl)c1 + Cl ⇌ COc1cc(O)cc(SCc2cc(F)ccc2NO)c1 + ClCl | reverse of the chlorination of the aromatic ring | 108.4 |
| COc1cc(O)cc(S(=O)Cc2cc(F)ccc2NO)c1 + O ⇌ COc1cc(O)cc(SCc2cc(F)ccc2NO)c1 + OO | reverse of the oxidation of the sulfur atom with hydrogen peroxide | 217.5 |
| COc1cc(O)cc(SCc2cc(F)cc(Cl)c2NO)c1 + Cl ⇌ COc1cc(O)cc(SCc2cc(F)ccc2NO)c1 + ClCl | reverse of the chlorination of the aromatic ring | 109.6 |
| COc1cc(O)cc(SC)c1 + Cc1cc(F)ccc1NO ⇌ COc1cc(O)cc(SCc2cc(F)ccc2NO)c1 + C | reverse of the exchange of groups with methane | -25.9 |
| CC=O + CCS(=O)(=O)NCC(C)(C)C ⇌ CC(=O)CS(=O)(=O)NCC(C)(C)C + C | reverse of the exchange of groups with methane | -36.3 |
| CC(CS(=O)(=O)NCC(C)(C)C)=NO + O ⇌ CC(=O)CS(=O)(=O)NCC(C)(C)C + NO | reverse of the oxime formation | 47.6 |
| CC(=O)CS(=O)(=O)NCC(C)(C)CCl + Cl ⇌ CC(=O)CS(=O)(=O)NCC(C)(C)C + ClCl | reverse of the chlorination of a saturated carbon | 122.5 |
| CC(C)(C)CNS(=O)(=O)CC(C)(O)O ⇌ CC(=O)CS(=O)(=O)NCC(C)(C)C + O | reverse of the hydration of the carbonyl group | 38.4 |
| CC(=O)CS(=O)(=O)NC(Cl)C(C)(C)C + Cl ⇌ CC(=O)CS(=O)(=O)NCC(C)(C)C + ClCl | reverse of the chlorination of a saturated carbon | 121.4 |
| CN=C(C)CS(=O)(=O)NCC(C)(C)C + O ⇌ CC(=O)CS(=O)(=O)NCC(C)(C)C + CN | reverse of the imine formation with methylamine | 8.3 |
| CC(O)CS(=O)(=O)NCC(C)(C)C ⇌ CC(=O)CS(=O)(=O)NCC(C)(C)C + [H][H] | reverse of the hydrogenation of the C=O bond | 67.9 |
| CC(C)C + CCNS(=O)(=O)CC(C)=O ⇌ CC(=O)CS(=O)(=O)NCC(C)(C)C + C | reverse of the exchange of groups with methane | -24.2 |
| CC(=O)Oc1nc(O)c(Cl)s1 + Cl ⇌ CC(=O)Oc1nc(O)cs1 + ClCl | reverse of the chlorination of the aromatic ring | 97.3 |
| CC(=O)O + Oc1csc(O)n1 ⇌ CC(=O)Oc1nc(O)cs1 + O | reverse of the hydrolysis of the C(=O)-O bond | 26.1 |
| O=C(CCl)Oc1nc(O)cs1 + Cl ⇌ CC(=O)Oc1nc(O)cs1 + ClCl | reverse of the chlorination of a saturated carbon | 92.2 |
| CC(=O)Oc1nc(O)c([N+](=O)[O-])s1 + O ⇌ CC(=O)Oc1nc(O)cs1 + O[N+](=O)[O-] | reverse of the nitration of the aromatic ring with nitric acid | 120.2 |